**Conformers (computed, isolated molecules, atoms numbered as in the SMILES, hydrogens last, ±0.4 kJ/mol)**

c1nc2c(o1)CC[C@H](C[C@H]1CCCC[C@@H]3CNCC[C@H]31)C2:

conformer,shape,energy above the lowest (kJ/mol)
1,C7-C8-C9-C10 55°; C8-C9-C10-C11 57°; C14 on C15 equatorial; C10 on C20 equatorial,0.0
2,C7-C8-C9-C10 76°; C8-C9-C10-C11 76°; C14 on C15 equatorial; C10 on C20 equatorial,3.1
3,C7-C8-C9-C10 76°; C8-C9-C10-C11 76°; C14 on C15 equatorial; C10 on C20 equatorial,5.2
4,C7-C8-C9-C10 62°; C8-C9-C10-C11 51°,9.8
5,C7-C8-C9-C10 138°; C8-C9-C10-C11 62°; C14 on C15 equatorial; C10 on C20 equatorial,9.9

c1nc2c(o1)CC[C@H](C[C@@H]1CCCC[C@H]3CNCC[C@H]31)C2:

conformer,shape,energy above the lowest (kJ/mol)
1,C7-C8-C9-C10 65°; C8-C9-C10-C11 -170°; C14 on C15 axial; C10 on C20 equatorial,0.0
2,C7-C8-C9-C10 67°; C8-C9-C10-C11 -96°; C14 on C15 axial; C10 on C20 equatorial,1.1
3,C7-C8-C9-C10 135°; C8-C9-C10-C11 60°; C14 on C15 axial; C10 on C20 equatorial,2.6
4,C7-C8-C9-C10 179°; C8-C9-C10-C11 85°; C14 on C15 axial; C10 on C20 equatorial,3.2
5,C7-C8-C9-C10 -179°; C8-C9-C10-C11 84°; C14 on C15 axial; C10 on C20 equatorial,3.2